# Enthalpies of homolysis of CC(=O)NCC(=O)NCC=O (calculated, isolated molecules, 298.15 K, machine-learned potential, ±2 kJ/mol)

{"bond": "N-H", "radicals_formed": "CC(=O)NCC(=O)[N]CC=O + hydrogen atom, [H]", "enthalpy_of_homolysis_kj_per_mol": 460.0}
{"bond": "N-H", "radicals_formed": "CC(=O)[N]CC(=O)NCC=O + hydrogen atom, [H]", "enthalpy_of_homolysis_kj_per_mol": 450.9}
{"bond": "C-N", "radicals_formed": "CC(=O)NC[C]=O + [NH]CC=O", "enthalpy_of_homolysis_kj_per_mol": 418.2}
{"bond": "C-H", "radicals_formed": "[CH2]C(=O)NCC(=O)NCC=O + hydrogen atom, [H]", "enthalpy_of_homolysis_kj_per_mol": 410.0}
{"bond": "C-N", "radicals_formed": "acetyl radical, C[C]=O + [NH]CC(=O)NCC=O", "enthalpy_of_homolysis_kj_per_mol": 400.7}
{"bond": "C-N", "radicals_formed": "CC([NH])=O + [CH2]C(=O)NCC=O", "enthalpy_of_homolysis_kj_per_mol": 389.0}
{"bond": "C-N", "radicals_formed": "CC(=O)NCC([NH])=O + [CH2]C=O", "enthalpy_of_homolysis_kj_per_mol": 379.3}
{"bond": "C-C", "radicals_formed": "methyl radical, [CH3] + O=[C]NCC(=O)NCC=O", "enthalpy_of_homolysis_kj_per_mol": 373.0}
{"bond": "C-H", "radicals_formed": "CC(=O)NCC(=O)NC[C]=O + hydrogen atom, [H]", "enthalpy_of_homolysis_kj_per_mol": 372.2}
{"bond": "C-H", "radicals_formed": "CC(=O)N[CH]C(=O)NCC=O + hydrogen atom, [H]", "enthalpy_of_homolysis_kj_per_mol": 352.8}
{"bond": "C-C", "radicals_formed": "[CH2]NC(C)=O + O=[C]NCC=O", "enthalpy_of_homolysis_kj_per_mol": 348.5}
{"bond": "C-H", "radicals_formed": "CC(=O)NCC(=O)N[CH]C=O + hydrogen atom, [H]", "enthalpy_of_homolysis_kj_per_mol": 338.0}
{"bond": "C-C", "radicals_formed": "[CH2]NC(=O)CNC(C)=O + formyl radical, [CH]=O", "enthalpy_of_homolysis_kj_per_mol": 318.7}